## Conformers (computed, gas phase, atoms numbered as in the SMILES, hydrogens last, ±0.4 kJ/mol)

### C[C@]1(C(F)(F)F)N[C@@H](/C=N/O)C[C@H]1Oc1cccnc1/C=N/O

| conformer | shape | energy above the lowest (kJ/mol) |
| --- | --- | --- |
| 1 | C1-C2-C3-F4 66°; N7-C8-C9-N10 -127°; C9-N10-O11-H30 -178°; C12-C13-O14-C15 -120°; C13-O14-C15-C16 -38°; hydrogen bond O23-H···O11 1.97 Å | 0.0 |
| 2 | C1-C2-C3-F4 74°; N7-C8-C9-N10 -3°; C9-N10-O11-H30 177°; C12-C13-O14-C15 -99°; C13-O14-C15-C16 -62°; hydrogen bond O23-H···O11 1.94 Å | 2.8 |
| 3 | C1-C2-C3-F4 52°; N7-C8-C9-N10 -124°; C9-N10-O11-H30 -180°; C12-C13-O14-C15 -61°; C13-O14-C15-C16 104° | 9.7 |
| 4 | C1-C2-C3-F4 53°; N7-C8-C9-N10 -124°; C9-N10-O11-H30 -180°; C12-C13-O14-C15 -152°; C13-O14-C15-C16 -124° | 11.2 |
| 5 | C1-C2-C3-F4 -67°; N7-C8-C9-N10 -124°; C9-N10-O11-H30 -179°; C12-C13-O14-C15 -80°; C13-O14-C15-C16 2° | 14.1 |

### C[C@]1(C(F)(F)F)N[C@@H](/C=N\O)C[C@H]1Oc1cccnc1/C=N/O

| conformer | shape | energy above the lowest (kJ/mol) |
| --- | --- | --- |
| 1 | C1-C2-C3-F4 174°; N7-C8-C9-N10 -163°; C9-N10-O11-H30 178°; C12-C13-O14-C15 -61°; C13-O14-C15-C16 100° | 0.0 |
| 2 | C1-C2-C3-F4 -43°; N7-C8-C9-N10 -42°; C9-N10-O11-H30 12°; C12-C13-O14-C15 -70°; C13-O14-C15-C16 -60°; hydrogen bond O11-H···N7 1.86 Å; hydrogen bond O23-H···N10 2.22 Å | 0.5 |
| 3 | C1-C2-C3-F4 54°; N7-C8-C9-N10 -163°; C9-N10-O11-H30 177°; C12-C13-O14-C15 -152°; C13-O14-C15-C16 -123° | 1.2 |
| 4 | C1-C2-C3-F4 -68°; N7-C8-C9-N10 -163°; C9-N10-O11-H30 178°; C12-C13-O14-C15 -77°; C13-O14-C15-C16 -4° | 3.8 |
| 5 | C1-C2-C3-F4 173°; N7-C8-C9-N10 -162°; C9-N10-O11-H30 178°; C12-C13-O14-C15 -78°; C13-O14-C15-C16 -2° | 4.2 |

### C[C@]1(C(F)(F)NNCCO)CC[C@@H]1C(N)=O

| conformer | shape | energy above the lowest (kJ/mol) |
| --- | --- | --- |
| 1 | C1-C2-C3-F4 -64°; C2-C3-N6-N7 -179°; C3-N6-N7-C8 -146°; N6-N7-C8-C9 76°; N7-C8-C9-O10 57° | 0.0 |
| 2 | C1-C2-C3-F4 175°; C2-C3-N6-N7 64°; C3-N6-N7-C8 87°; N6-N7-C8-C9 61°; N7-C8-C9-O10 -65°; hydrogen bond N6-H···O10 2.11 Å | 6.0 |
| 3 | C1-C2-C3-F4 -67°; C2-C3-N6-N7 174°; C3-N6-N7-C8 146°; N6-N7-C8-C9 -74°; N7-C8-C9-O10 -58° | 7.8 |
| 4 | C1-C2-C3-F4 -59°; C2-C3-N6-N7 -75°; C3-N6-N7-C8 -120°; N6-N7-C8-C9 75°; N7-C8-C9-O10 -75° | 11.0 |
| 5 | C1-C2-C3-F4 -177°; C2-C3-N6-N7 -80°; C3-N6-N7-C8 -95°; N6-N7-C8-C9 -177°; N7-C8-C9-O10 177° | 17.9 |

### C[C@]1(C(F)F)[C@H](/C=N/O)CNC[C@H]2CSCC[C@H]21

| conformer | shape | energy above the lowest (kJ/mol) |
| --- | --- | --- |
| 1 | C1-C2-C3-F4 56°; C2-C6-C7-N8 -117°; C7-N8-O9-H25 178°; C12 on C13 equatorial; C2 on C18 axial | 0.0 |
| 2 | C1-C2-C3-F4 63°; C2-C6-C7-N8 129°; C7-N8-O9-H25 177° | 4.8 |
| 3 | C1-C2-C3-F4 -44°; C2-C6-C7-N8 -113°; C7-N8-O9-H25 179° | 6.8 |
| 4 | C1-C2-C3-F4 -52°; C2-C6-C7-N8 -105°; C7-N8-O9-H25 178°; C12 on C13 equatorial; C2 on C18 axial | 9.5 |